Distorted molecules: computed forces (kJ/mol/nm, ±9) and positions (nm); atoms in the order of the SMILES, hydrogens last

# C=C/C=C(/C(C)=O)C(=O)C(=C)C

Energy above the relaxed shape: 187.3 kJ/mol

atom Fx Fy Fz x y z
C1 6410 -5469 3150 0.2994 -0.2043 -0.0039
C2 -6619 3733 778 0.1949 -0.1423 -0.0243
C3 -517 2451 -4308 0.0810 -0.1436 0.0736
C4 -200 -936 1049 -0.0339 -0.0729 0.0516
C5 981 3595 -4037 -0.1498 -0.1040 0.1532
C6 -895 -2989 1900 -0.2783 -0.0296 0.1250
O7 37 -2479 3208 -0.1275 -0.1741 0.2431
C8 2576 -2297 3845 -0.0658 0.0154 -0.0700
O9 -2333 -423 -2630 -0.1390 -0.0311 -0.1494
C10 -2028 990 -2356 0.0058 0.1384 -0.0789
C11 1927 765 4908 0.0812 0.1841 0.0145
C12 3838 2197 -1957 -0.0301 0.2159 -0.1987
H13 235 -35 -354 0.3872 -0.1969 -0.0645
H14 -214 1461 -1672 0.3103 -0.2781 0.0866
H15 -200 521 -833 0.1883 -0.0728 -0.1036
H16 56 -1833 2368 0.0868 -0.2097 0.1497
H17 343 1751 2 -0.2680 0.0717 0.1041
H18 -338 -224 -513 -0.3199 -0.0751 0.0373
H19 443 765 -944 -0.3447 -0.0557 0.2124
H20 -16 349 -1662 0.0921 0.1316 0.1152
H21 -131 -287 -651 0.1258 0.2837 0.0200
H22 -971 -121 -48 -0.1321 0.2412 -0.2105
H23 -1512 -2446 -159 0.0327 0.3210 -0.1966
H24 -871 961 917 0.0095 0.1572 -0.2889

# C#CCBCC(=C)C

Energy above the relaxed shape: 28.5 kJ/mol

atom Fx Fy Fz x y z
C1 -2959 -1175 77 0.2653 0.0093 0.2039
C2 1800 641 51 0.1496 -0.0348 0.2032
C3 1727 -934 -361 0.0102 -0.0870 0.1952
B4 -289 661 -1033 -0.0820 -0.0156 0.0937
C5 -1957 193 378 -0.0415 0.1102 0.0062
C6 2042 -1177 238 -0.0317 0.0325 -0.1215
C7 -1415 363 -1272 0.0746 -0.0524 -0.1365
C8 -1107 1911 929 -0.1420 0.0373 -0.2193
H9 353 175 -45 0.3651 0.0407 0.2149
H10 -165 1134 360 0.0151 -0.1979 0.1719
H11 -212 -93 471 -0.0371 -0.0768 0.2917
H12 -246 -101 72 -0.1885 -0.0633 0.0733
H13 236 -501 51 -0.1199 0.1881 -0.0022
H14 1173 272 35 0.0460 0.1583 0.0404
H15 11 332 671 0.0818 -0.1137 -0.2282
H16 457 -30 454 0.1547 -0.0552 -0.0667
H17 315 -69 -339 -0.2375 0.0201 -0.1659
H18 128 -762 -885 -0.1308 -0.0317 -0.2980
H19 107 -842 146 -0.1509 0.1418 -0.2593

# O=C(O)CC(=S)OCB(O)O

Energy above the relaxed shape: 215.9 kJ/mol

atom Fx Fy Fz x y z
O1 2198 310 -939 -0.3284 0.0221 0.1636
C2 -6640 -952 2685 -0.2156 0.0030 0.1129
O3 2578 1125 1561 -0.1091 0.0310 0.1778
C4 -1460 407 -4973 -0.2034 -0.0761 -0.0057
C5 -1778 -1087 -1143 -0.0783 -0.0184 -0.0757
S6 104 -1750 1625 -0.0707 0.1151 -0.1789
O7 1747 1177 -1481 0.0102 -0.1110 -0.0425
C8 -75 1343 -1995 0.1417 -0.0796 -0.0949
B9 5748 346 -4551 0.2009 0.0409 -0.0123
O10 -3043 -1340 733 0.3355 0.0902 -0.0626
O11 2041 3060 1998 0.1493 0.0911 0.0919
H12 33 -283 -569 -0.1346 0.0766 0.2608
H13 1601 -58 1975 -0.2934 -0.0561 -0.0813
H14 590 1406 523 -0.2054 -0.1890 0.0015
H15 -568 -60 2293 0.1457 -0.0631 -0.2119
H16 1244 -1837 517 0.1964 -0.1658 -0.0811
H17 -317 -141 243 0.3691 0.1700 -0.0212
H18 -4006 -1667 1496 0.0731 0.0478 0.1090

# Clc1ccc(/C=C\[C@@H]2C[C@H]2C2CCC2)cc1

Energy above the relaxed shape: 61.9 kJ/mol

atom Fx Fy Fz x y z
Cl1 311 669 -111 0.1187 -0.5469 0.1513
C2 -3684 -294 103 0.1594 -0.3755 0.1349
C3 2059 -1762 -37 0.0492 -0.2833 0.1215
C4 -2470 1488 167 0.0838 -0.1520 0.1074
C5 584 582 107 0.2143 -0.1074 0.1124
C6 -24 1260 -861 0.2465 0.0349 0.1012
C7 337 27 1114 0.1907 0.1253 0.0159
C8 0 -942 -391 0.0845 0.1006 -0.0802
C9 -143 -999 -1907 0.0571 0.2042 -0.1860
C10 -259 540 1002 -0.0418 0.1830 -0.0791
C11 -972 -9 -326 -0.1715 0.1155 -0.1047
C12 -320 -1927 1188 -0.2942 0.2069 -0.1412
C13 1705 -930 -2211 -0.3848 0.1086 -0.0534
C14 -435 2745 -532 -0.2540 0.0552 0.0139
C15 1978 2054 -160 0.3145 -0.2004 0.1345
C16 2198 -2196 124 0.2860 -0.3325 0.1447
H17 -321 11 8 -0.0510 -0.3206 0.1204
H18 1197 -819 -109 -0.0012 -0.0772 0.1033
H19 36 -387 205 0.3280 0.0765 0.1594
H20 -43 -689 -42 0.2232 0.2309 0.0240
H21 41 860 200 0.0714 -0.0054 -0.1106
H22 45 183 81 0.1183 0.2924 -0.1886
H23 299 594 842 0.0308 0.1612 -0.2857
H24 6 -423 -81 -0.0459 0.2643 -0.0056
H25 -12 145 31 -0.1587 0.0384 -0.1817
H26 364 1226 513 -0.2909 0.2990 -0.0903
H27 -142 -66 -501 -0.3188 0.2231 -0.2442
H28 -747 565 800 -0.4641 0.1469 0.0040
H29 -38 139 320 -0.4240 0.0319 -0.1220
H30 169 -403 76 -0.2368 0.1180 0.1021
H31 165 -1432 380 -0.2468 -0.0470 0.0344
H32 -1352 -581 -13 0.4214 -0.1633 0.1396
H33 -531 771 21 0.3654 -0.4095 0.1555

# C[Si](C)(C)CO[SiH2]Cl

Energy above the relaxed shape: 108.0 kJ/mol

atom Fx Fy Fz x y z
C1 802 -1402 -92 -0.1622 -0.1385 -0.0550
Si2 3804 -264 665 -0.0786 0.0238 -0.0608
C3 -3249 -373 588 0.0469 0.0372 -0.2105
C4 459 334 -5297 -0.1841 0.1669 -0.0417
C5 1026 -460 -387 0.0384 0.0358 0.0955
O6 43 436 853 0.1345 -0.0784 0.0923
Si7 613 755 -3310 0.2530 -0.0970 0.2084
Cl8 -632 -251 1729 0.1732 -0.1199 0.3852
H9 142 -154 -383 -0.2268 -0.1458 0.0338
H10 -199 -287 173 -0.2204 -0.1467 -0.1471
H11 -1302 1406 80 -0.0837 -0.2241 -0.0545
H12 802 -1557 41 0.1201 -0.0370 -0.2078
H13 520 20 43 -0.0142 0.0313 -0.3020
H14 599 1868 7 0.1007 0.1261 -0.2075
H15 645 762 323 -0.1327 0.2589 -0.0553
H16 -2707 92 3881 -0.2469 0.1688 0.0336
H17 353 -75 633 -0.2509 0.1674 -0.1328
H18 -252 -156 -683 0.0986 0.1279 0.1093
H19 -508 -475 487 -0.0170 0.0347 0.1879
H20 -435 467 414 0.3328 -0.2166 0.1624
H21 -527 -688 236 0.3422 0.0272 0.2062

# O=C(C(=O)C(F)(F)F)C1CCC1

Energy above the relaxed shape: 101.2 kJ/mol

atom Fx Fy Fz x y z
O1 1017 233 -239 0.1495 0.1059 -0.0568
C2 815 1408 595 0.0876 0.0083 -0.0217
C3 -276 -267 -232 0.1543 -0.0929 0.0728
O4 44 41 62 0.0980 -0.1915 0.1118
C5 39 69 -57 0.2994 -0.0622 0.1171
F6 -46 4 -12 0.3445 -0.1579 0.1965
F7 -4 15 16 0.3040 0.0530 0.1835
F8 -19 -17 14 0.3797 -0.0543 0.0114
C9 -752 -8071 -1434 -0.0520 -0.0009 -0.0516
C10 -317 1313 861 -0.1593 0.0129 0.0523
C11 -289 -60 -48 -0.2509 0.0647 -0.0608
C12 -284 2094 -312 -0.1267 0.0752 -0.1521
H13 431 2900 816 -0.0640 -0.1262 -0.0866
H14 -509 196 382 -0.1242 0.0943 0.1155
H15 289 -136 -171 -0.1943 -0.0690 0.1144
H16 -7 -5 -11 -0.3072 0.1556 -0.0417
H17 2 1 -9 -0.3189 -0.0132 -0.0948
H18 286 -245 165 -0.1368 0.0451 -0.2560
H19 -419 527 -383 -0.0808 0.1737 -0.1473

# CS(=O)(=O)CC(=C=O)c1ccc(C#N)cc1

Energy above the relaxed shape: 234.2 kJ/mol

atom Fx Fy Fz x y z
C1 2183 -809 -2754 0.2262 0.0492 -0.1205
S2 312 4044 1551 0.2353 0.1931 -0.0345
O3 -440 -243 -774 0.3183 0.1746 0.0830
O4 -308 -2072 736 0.2622 0.3099 -0.1200
C5 390 -945 3165 0.0677 0.2172 0.0256
C6 1084 2405 -678 0.0151 0.0933 0.1131
C7 -1942 -246 -4749 0.0615 0.0947 0.2393
O8 1398 143 3882 0.0943 0.1017 0.3460
C9 5444 583 10441 -0.0742 -0.0090 0.0563
C10 -3209 3217 -12570 -0.1161 -0.0029 -0.0584
C11 -263 -437 -321 -0.1911 -0.1036 -0.1174
C12 -2272 -1134 -3970 -0.2163 -0.2172 -0.0389
C13 2689 3653 1733 -0.2993 -0.3295 -0.0958
N14 -1653 -2332 -1022 -0.3597 -0.4192 -0.1294
C15 2652 4622 1326 -0.1664 -0.2306 0.0841
C16 -1585 -3478 960 -0.0893 -0.1200 0.1352
H17 -140 -226 244 0.1683 0.0673 -0.2114
H18 -336 -631 474 0.1919 -0.0308 -0.0601
H19 -1516 107 628 0.3343 0.0306 -0.1562
H20 -881 204 -1199 0.0024 0.2406 -0.0525
H21 236 -792 -698 0.0727 0.3082 0.0916
H22 -893 -2627 1946 -0.0887 0.0938 -0.1311
H23 18 -258 727 -0.2237 -0.0934 -0.2220
H24 -610 -3049 1994 -0.1830 -0.3090 0.1430
H25 -358 300 -1071 -0.0464 -0.1310 0.2379

# C#C[C@@H](O)/C=C\COC

Energy above the relaxed shape: 344.5 kJ/mol

atom Fx Fy Fz x y z
C1 -508 430 725 0.2148 -0.0315 -0.3286
C2 3407 -889 -4970 0.1408 -0.0118 -0.2330
C3 626 4632 1997 0.0468 -0.0015 -0.1344
O4 -1898 -1326 2672 -0.0467 0.1050 -0.1699
C5 -4998 -4741 4600 -0.0049 -0.1247 -0.0966
C6 2084 -4876 -10918 -0.0621 -0.1483 0.0435
C7 202 6643 1324 -0.0334 -0.0658 0.1435
O8 1147 -4878 -2786 -0.1121 0.0739 0.1237
C9 3383 3414 477 -0.0876 0.1505 0.2275
H10 -458 -29 741 0.2809 -0.0371 -0.4146
H11 -449 -275 263 0.1064 0.0418 -0.0508
H12 1474 614 -2300 -0.1086 0.0994 -0.0854
H13 505 1079 1019 -0.0325 -0.2024 -0.1748
H14 210 2003 577 -0.0987 -0.2571 0.0483
H15 -2380 -1676 4859 -0.0765 -0.1016 0.2226
H16 932 169 -708 0.0640 -0.0359 0.1769
H17 -1973 -1210 79 0.0266 0.1888 0.2375
H18 -864 1625 301 -0.1358 0.2392 0.1996
H19 -444 -711 2048 -0.1263 0.1145 0.3164